Distorted molecules, computed positions (bohr) and forces (hartree/bohr, ±0.00018). Atoms in the order of the SMILES, hydrogens last

CC(=O)C/N=C/C=C/c1ccc([N+](=O)[O-])cc1

Energy above the relaxed shape: 0.0054 hartree

atom x y z Fx Fy Fz
C1 4.375 2.700 -8.651 0.0005 -0.0001 -0.0002
C2 6.596 1.944 -7.055 -0.0004 0.0021 0.0008
O3 8.639 2.957 -7.209 0.0002 -0.0001 -0.0004
C4 6.233 -0.246 -5.222 -0.0110 0.0545 0.0347
N5 3.676 -0.389 -4.266 -0.0008 0.0009 0.0010
C6 3.421 -0.399 -1.869 -0.0001 0.0002 0.0001
C7 0.940 -0.524 -0.708 -0.0005 -0.0003 0.0000
C8 0.657 -0.533 1.815 0.0006 0.0000 0.0002
C9 -1.728 -0.655 3.205 0.0000 0.0001 0.0003
C10 -1.658 -0.564 5.846 -0.0002 -0.0001 0.0000
C11 -3.858 -0.669 7.270 0.0000 -0.0001 -0.0006
C12 -6.142 -0.872 6.010 0.0006 0.0001 0.0002
N13 -8.483 -0.987 7.490 0.0000 0.0002 0.0006
O14 -8.302 -0.872 9.790 0.0003 -0.0001 -0.0001
O15 -10.471 -1.186 6.333 -0.0005 -0.0001 -0.0006
C16 -6.291 -0.971 3.393 -0.0002 0.0001 0.0000
C17 -4.079 -0.859 2.002 0.0001 -0.0001 0.0002
H18 4.973 4.078 -10.048 0.0001 0.0000 -0.0001
H19 2.907 3.492 -7.447 -0.0003 0.0001 0.0003
H20 3.554 1.044 -9.556 -0.0002 -0.0001 -0.0001
H21 7.674 -0.095 -3.749 0.0000 0.0013 0.0009
H22 6.573 -1.824 -6.230 0.0124 -0.0586 -0.0371
H23 5.052 -0.313 -0.596 -0.0001 0.0001 -0.0001
H24 -0.650 -0.606 -1.992 0.0001 0.0000 0.0001
H25 2.349 -0.439 2.972 -0.0004 0.0000 -0.0002
H26 0.146 -0.410 6.795 -0.0002 0.0000 -0.0001
H27 -3.826 -0.601 9.305 0.0000 0.0001 0.0004
H28 -8.114 -1.131 2.496 0.0000 0.0000 -0.0001
H29 -4.187 -0.939 -0.034 0.0000 0.0000 -0.0001

CC(C)[C@H]1CC[C@@H]1c1ccco1

Energy above the relaxed shape: 0.0274 hartree

atom x y z Fx Fy Fz
C1 -5.033 -2.318 2.137 0.0344 0.0102 0.0414
C2 -2.485 -0.878 2.341 -0.0148 -0.0294 -0.0097
C3 -0.447 -2.617 3.309 -0.0033 -0.0029 0.0476
C4 -1.808 0.099 -0.169 0.0050 0.0282 -0.0364
C5 -3.480 2.242 -1.413 -0.0105 -0.0152 -0.0155
C6 -1.051 3.373 -2.509 0.0114 0.0543 0.0102
C7 0.491 1.938 -0.490 0.0140 0.0115 0.0300
C8 3.097 0.946 -1.066 -0.1045 0.0068 -0.0320
C9 5.327 1.129 -0.117 0.0576 0.0408 0.0784
C10 6.972 -0.319 -1.574 0.0245 -0.0107 -0.0104
C11 5.568 -1.306 -3.443 -0.0109 0.0057 0.0015
O12 3.106 -0.486 -3.172 0.0181 -0.0232 -0.0175
H13 -6.465 -1.124 1.513 -0.0262 0.0199 -0.0133
H14 -5.486 -2.943 4.046 -0.0050 -0.0036 -0.0010
H15 -4.861 -3.910 0.964 0.0025 -0.0213 -0.0177
H16 -2.729 0.704 3.563 -0.0018 0.0127 0.0143
H17 -0.188 -4.240 2.151 0.0009 -0.0124 -0.0149
H18 -0.968 -3.400 5.257 0.0070 0.0122 -0.0240
H19 1.375 -1.678 3.499 0.0000 0.0011 -0.0004
H20 -1.554 -1.360 -1.604 -0.0022 -0.0062 0.0031
H21 -4.964 1.685 -2.835 0.0151 0.0028 0.0164
H22 -4.374 3.450 -0.007 0.0024 0.0004 0.0021
H23 -0.587 2.712 -4.369 -0.0011 -0.0059 -0.0089
H24 -0.834 5.606 -2.540 -0.0052 -0.0464 0.0018
H25 0.673 3.094 1.290 -0.0040 -0.0078 -0.0163
H26 5.792 2.265 1.594 -0.0034 -0.0136 -0.0183
H27 8.961 -0.543 -1.286 0.0036 -0.0025 -0.0006
H28 6.047 -2.515 -4.966 -0.0036 -0.0055 -0.0099

CN(C)[C@H](CN)CC(N)=O

Energy above the relaxed shape: 0.0128 hartree

atom x y z Fx Fy Fz
C1 0.150 4.393 1.515 0.0013 0.0052 -0.0142
N2 -1.072 2.440 -0.058 0.0131 0.0137 0.0212
C3 -1.894 3.663 -2.369 -0.0084 -0.0194 -0.0105
C4 0.616 0.275 -0.447 0.0299 0.0286 -0.0458
C5 -0.785 -1.693 -1.939 -0.0107 -0.0212 -0.0063
N6 -2.891 -2.694 -0.416 0.0233 -0.0080 0.0014
C7 1.775 -0.674 1.993 -0.0400 -0.0261 -0.0101
C8 3.145 -3.145 1.605 0.0219 0.0019 -0.0010
N9 1.787 -5.247 2.107 -0.0295 -0.0381 -0.0126
O10 5.380 -3.222 0.993 -0.0110 0.0028 0.0015
H11 1.978 5.131 0.719 -0.0127 -0.0068 0.0008
H12 0.547 3.719 3.386 -0.0010 -0.0038 0.0080
H13 -1.178 5.963 1.634 0.0034 0.0002 0.0029
H14 -3.116 2.385 -3.439 0.0012 0.0030 0.0010
H15 -0.371 4.223 -3.632 0.0089 0.0018 -0.0011
H16 -3.010 5.308 -1.952 -0.0034 0.0067 0.0057
H17 2.280 0.921 -1.743 -0.0210 -0.0087 0.0169
H18 0.501 -3.262 -2.385 -0.0026 0.0044 0.0005
H19 -1.453 -0.941 -3.764 0.0062 -0.0002 0.0066
H20 -4.046 -3.806 -1.415 -0.0062 -0.0014 -0.0052
H21 -3.820 -1.243 0.326 -0.0125 0.0113 0.0047
H22 3.053 0.630 2.718 0.0209 0.0214 0.0138
H23 0.121 -0.926 3.213 0.0086 -0.0009 0.0079
H24 2.551 -6.984 1.517 -0.0089 0.0321 0.0101
H25 -0.188 -5.114 1.918 0.0292 0.0015 0.0037

C=C/C=C(/C(=O)CC(C)=O)N(C)C

Energy above the relaxed shape: 0.0824 hartree

atom x y z Fx Fy Fz
C1 -0.657 6.936 1.737 0.0333 0.0602 -0.0601
C2 -0.718 4.603 2.401 0.0013 -0.0938 0.0055
C3 0.368 2.486 0.871 0.0140 0.0479 -0.0115
C4 0.146 0.000 1.332 0.0094 0.0243 -0.0414
C5 1.186 -1.704 -0.696 -0.0422 -0.1191 0.0542
O6 0.393 -4.036 -0.673 0.0189 0.0787 -0.0071
C7 3.366 -1.175 -2.356 0.0271 0.0391 0.0413
C8 2.338 -0.186 -4.651 -0.0397 0.0580 -0.1085
C9 1.318 -2.056 -6.632 0.0919 -0.0840 0.0866
O10 2.098 2.102 -5.258 0.0145 -0.0439 0.0339
N11 -1.430 -0.665 3.290 -0.0240 -0.0700 0.0300
C12 -0.672 -3.104 4.632 0.0882 0.0640 -0.0302
C13 -4.104 -0.989 2.561 -0.0168 -0.0423 0.0198
H14 0.370 7.608 -0.071 -0.0194 -0.0147 0.0312
H15 -1.439 8.383 2.846 -0.0101 0.0158 0.0129
H16 -1.658 3.908 4.074 -0.0017 0.0065 0.0047
H17 1.428 3.153 -0.810 -0.0067 -0.0076 0.0104
H18 4.532 -2.833 -2.622 -0.0035 -0.0034 0.0012
H19 4.401 0.389 -1.385 0.0014 -0.0140 -0.0117
H20 0.404 -1.345 -8.096 -0.0438 0.0385 -0.0595
H21 3.148 -3.167 -7.400 -0.0386 0.0246 0.0145
H22 0.318 -3.598 -5.551 0.0030 0.0152 -0.0164
H23 1.469 -2.761 5.194 -0.0376 -0.0144 -0.0196
H24 -1.435 -3.066 6.363 -0.0421 -0.0023 0.0607
H25 -0.918 -4.815 3.648 -0.0044 -0.0167 -0.0159
H26 -4.456 -2.650 1.240 0.0089 0.0179 0.0134
H27 -4.774 0.647 1.684 -0.0095 0.0278 -0.0149
H28 -5.399 -1.363 4.288 0.0281 0.0077 -0.0237

CS(=O)(=O)N(C(=O)O)C(F)(F)F

Energy above the relaxed shape: 0.1126 hartree

atom x y z Fx Fy Fz
C1 -0.626 0.346 3.768 0.0229 0.0069 0.0928
S2 -1.781 -0.986 1.214 0.0469 -0.0034 -0.0897
O3 -1.296 -3.588 1.276 -0.0041 -0.0457 0.0127
O4 -4.137 -0.044 0.540 -0.0299 0.0114 -0.0008
N5 0.500 -0.095 -1.341 -0.0551 0.0411 0.0209
C6 2.109 -1.620 -2.741 -0.0192 0.0335 0.0097
O7 3.203 -0.706 -4.481 0.0124 -0.0026 -0.0190
O8 2.275 -3.837 -1.884 0.0246 -0.0756 0.0017
C9 0.212 2.428 -2.438 0.1444 0.0038 0.3325
F10 -1.263 3.936 -0.582 0.0153 -0.0255 -0.0057
F11 -0.876 2.763 -4.202 -0.1138 0.0323 -0.2680
F12 2.569 3.680 -1.986 -0.0352 -0.0192 -0.0371
H13 1.476 -0.178 4.345 -0.0483 0.0111 -0.0208
H14 -1.992 -0.461 5.353 0.0285 0.0166 -0.0298
H15 -1.011 2.360 3.600 0.0076 0.0004 0.0037
H16 0.971 -4.435 -0.718 0.0030 0.0148 -0.0032

C[S@](=O)C1=C[C@H]1c1ccc(C#N)cc1

Energy above the relaxed shape: 0.3390 hartree

atom x y z Fx Fy Fz
C1 5.255 3.206 3.894 -0.1040 0.0143 0.1206
S2 2.415 4.790 2.822 -0.0482 0.0104 0.0507
O3 1.231 6.448 4.949 0.0351 -0.0283 -0.0440
C4 0.609 1.910 3.214 0.0863 0.0521 -0.0605
C5 -1.150 0.799 4.229 -0.1494 -0.0485 0.0937
C6 0.298 -0.843 2.358 -0.0517 0.0346 -0.0271
C7 -1.139 -1.376 -0.178 0.0196 -0.0060 -0.0152
C8 -0.600 -3.758 -1.414 0.1114 0.0098 0.1717
C9 -1.027 -4.279 -3.713 -0.1611 0.2379 0.0533
C10 -2.598 -2.116 -4.956 0.0600 -0.1372 -0.0535
C11 -3.043 -3.035 -7.487 -0.0831 0.0195 -0.1933
N12 -3.829 -3.234 -9.865 0.0674 0.0088 0.1930
C13 -2.933 0.187 -4.047 0.1145 -0.1886 0.0571
C14 -2.443 0.470 -1.690 0.0682 0.0274 0.1831
H15 4.818 2.590 6.044 0.0123 0.0149 -0.0506
H16 6.636 4.424 3.835 0.0779 0.0646 -0.0034
H17 5.464 1.717 2.847 0.0159 -0.0873 -0.0630
H18 -3.281 0.880 5.623 0.0786 -0.0030 -0.0480
H19 1.676 -2.113 3.051 0.0062 -0.0203 0.0005
H20 1.355 -4.919 -0.050 -0.0676 0.0244 -0.0445
H21 -0.408 -5.415 -4.734 0.0944 -0.1928 -0.1582
H22 -3.935 1.256 -4.727 -0.1776 0.2081 -0.1479
H23 -2.615 2.326 -0.689 -0.0053 -0.0150 -0.0144